# Bond strengths (calculated, isolated molecules, 298.15 K, ±0.02 eV)

## CC(C)(C)C1C(=O)NC1OC(F)(F)F

bond,radicals formed,bond dissociation enthalpy (eV)
C-F,CC(C)(C)C1C(=O)NC1O[C](F)F + [F],5.552
N-H,CC(C)(C)C1C(=O)[N]C1OC(F)(F)F + [H],4.817
C-H,[CH2]C(C)(C)C1C(=O)NC1OC(F)(F)F + [H],4.428
C-O,CC(C)(C)C1C(=O)NC1[O] + F[C](F)F,4.412
C-O,CC(C)(C)C1[CH]NC1=O + [O]C(F)(F)F,4.382
C-H,CC(C)(C)C1[C](OC(F)(F)F)NC1=O + [H],4.355
C-H,CC(C)(C)[C]1C(=O)NC1OC(F)(F)F + [H],4.287
C-C,C[C](C)C + O=C1[CH]C(OC(F)(F)F)N1,3.950
C-C,[CH3] + C[C](C)C1C(=O)NC1OC(F)(F)F,3.796

## CC(C)(C)C1C(=O)NC1S(C)(=O)=O

bond,radicals formed,bond dissociation enthalpy (eV)
N-H,CC(C)(C)C1C(=O)[N]C1S(C)(=O)=O + [H],4.708
C-H,[CH2]S(=O)(=O)C1NC(=O)C1C(C)(C)C + [H],4.518
C-H,[CH2]C(C)(C)C1C(=O)NC1S(C)(=O)=O + [H],4.425
C-H,CC(C)(C)[C]1C(=O)NC1S(C)(=O)=O + [H],4.237
C-H,CC(C)(C)C1[C](S(C)(=O)=O)NC1=O + [H],4.171
C-C,C[C](C)C + CS(=O)(=O)C1[CH]C(=O)N1,3.897
C-C,[CH3] + C[C](C)C1C(=O)NC1S(C)(=O)=O,3.815
C-S,CC(C)(C)C1C(=O)NC1[S](=O)=O + [CH3],3.118
C-S,CC(C)(C)C1[CH]NC1=O + C[S](=O)=O,3.006

## CC(C)(C)C1CC(=O)N1

bond,radicals formed,bond dissociation enthalpy (eV)
N-H,CC(C)(C)C1CC(=O)[N]1 + [H],4.685
C-H,[CH2]C(C)(C)C1CC(=O)N1 + [H],4.436
C-H,CC(C)(C)C1[CH]C(=O)N1 + [H],4.351
C-H,CC(C)(C)[C]1CC(=O)N1 + [H],4.208
C-C,C[C](C)C + O=C1C[CH]N1,3.774
C-C,[CH3] + C[C](C)C1CC(=O)N1,3.769

## CC(C)(C)C1CNC1=O

bond,radicals formed,bond dissociation enthalpy (eV)
N-H,CC(C)(C)C1C[N]C1=O + [H],4.697
C-H,[CH2]C(C)(C)C1CNC1=O + [H],4.438
C-H,CC(C)(C)[C]1CNC1=O + [H],4.255
C-H,CC(C)(C)C1[CH]NC1=O + [H],4.232
C-C,C[C](C)C + O=C1[CH]CN1,3.853
C-C,[CH3] + C[C](C)C1CNC1=O,3.775

## CC(C)(C)C1NC(=O)C1Br

bond,radicals formed,bond dissociation enthalpy (eV)
N-H,CC(C)(C)C1[N]C(=O)C1Br + [H],4.676
C-H,[CH2]C(C)(C)C1NC(=O)C1Br + [H],4.414
C-H,CC(C)(C)[C]1NC(=O)C1Br + [H],4.183
C-H,CC(C)(C)C1NC(=O)[C]1Br + [H],4.175
C-C,C[C](C)C + O=C1N[CH]C1Br,3.778
C-C,[CH3] + C[C](C)C1NC(=O)C1Br,3.763
C-Br,CC(C)(C)C1[CH]C(=O)N1 + [Br],2.963

## CC(C)(C)C1NC(=O)C1c1ccccc1

bond,radicals formed,bond dissociation enthalpy (eV)
C-H,CC(C)(C)C1NC(=O)C1c1cc[c]cc1 + [H],4.891
C-H,CC(C)(C)C1NC(=O)C1c1c[c]ccc1 + [H],4.878
C-H,CC(C)(C)C1NC(=O)C1c1[c]cccc1 + [H],4.853
N-H,CC(C)(C)C1[N]C(=O)C1c1ccccc1 + [H],4.659
C-C,CC(C)(C)C1[CH]C(=O)N1 + [c]1ccccc1,4.471
C-H,[CH2]C(C)(C)C1NC(=O)C1c1ccccc1 + [H],4.434
C-H,CC(C)(C)[C]1NC(=O)C1c1ccccc1 + [H],4.195
C-C,C[C](C)C + O=C1N[CH]C1c1ccccc1,3.800
C-H,CC(C)(C)C1NC(=O)[C]1c1ccccc1 + [H],3.765
C-C,[CH3] + C[C](C)C1NC(=O)C1c1ccccc1,3.729

## CC(C)C1C(=O)NC1F

bond,radicals formed,bond dissociation enthalpy (eV)
C-F,CC(C)C1[CH]NC1=O + [F],5.058
N-H,CC(C)C1C(=O)[N]C1F + [H],4.806
C-H,[CH2]C(C)C1C(=O)NC1F + [H],4.437
C-H,CC(C)C1[C](F)NC1=O + [H],4.393
C-H,CC(C)[C]1C(=O)NC1F + [H],4.280
C-H,C[C](C)C1C(=O)NC1F + [H],4.192
C-C,C[CH]C + O=C1[CH]C(F)N1,3.948
C-C,[CH3] + C[CH]C1C(=O)NC1F,3.828

## CC(C)C1CC(=O)N1

bond,radicals formed,bond dissociation enthalpy (eV)
N-H,CC(C)C1CC(=O)[N]1 + [H],4.699
C-H,[CH2]C(C)C1CC(=O)N1 + [H],4.422
C-H,CC(C)C1[CH]C(=O)N1 + [H],4.383
C-H,CC(C)[C]1CC(=O)N1 + [H],4.225
C-H,C[C](C)C1CC(=O)N1 + [H],4.208
C-C,[CH3] + C[CH]C1CC(=O)N1,3.850
C-C,C[CH]C + O=C1C[CH]N1,3.843